## Tautomers (calculated, isolated molecules, 298.15 K, from a machine-learned potential, ±0.4 kcal/mol)

tautomer A: tautomer B; ΔH (A to B) (kcal/mol); ΔG (A to B) (kcal/mol); B at equilibrium (%)
CSCC(=O)CC(C)(C)C: CSC=C(O)CC(C)(C)C; 6.3; 6.3; <1
CSCC(=O)CC(C)(C)C: CSCC(O)=CC(C)(C)C; 9.6; 9.8; <1
CSCC(=O)CC(N)=O: CSCC(=O)C=C(N)O; 3.8; 4.4; <1
CSCC(=O)CC(N)=O: CSC=C(O)CC(N)=O; 8.2; 8.2; <1
CSCC(=O)CC(N)=O: CSCC(O)=CC(N)=O; -0.2; 0.2; 41
CSCC(=O)CC(N)=O: CSCC(=O)CC(=N)O; 13.0; 13.2; <1
CSCC(=O)CC1CC1: CSCC(O)=CC1CC1; 7.8; 8.0; <1
CSCC(=O)CC1CC1: CSC=C(O)CC1CC1; 6.4; 6.5; <1
CSCC(=O)CF: CSC=C(O)CF; 5.9; 6.1; <1
CSCC(=O)CF: CSCC(O)=CF; 9.9; 10.2; <1
CSCC(=O)CN: CSCC(O)=CN; 5.3; 5.9; <1
CSCC(=O)CN: CSCC(O)C=N; 7.6; 8.3; <1
CSCC(=O)CN: CSC=C(O)CN; 9.2; 9.9; <1
CSCC(=O)CNC(C)=O: CSCC(=O)CN=C(C)O; 13.5; 14.9; <1
CSCC(=O)CNC(C)=O: C=C(O)NCC(=O)CSC; 26.3; 28.0; <1
CSCC(=O)CNC(C)=O: C=C(O)NCC(O)=CSC; 35.3; 36.7; <1
CSCC(=O)CNC(C)=O: CSCC(O)=CN=C(C)O; 17.2; 17.8; <1
CSCC(=O)COP(=O)(O)O: CSC=C(O)COP(=O)(O)O; 9.5; 9.2; <1
CSCC(=O)COP(=O)(O)O: CSCC(O)=COP(=O)(O)O; 13.8; 12.3; <1
CSCC(=O)CS: CSCC(O)C=S; 14.5; 15.3; <1
CSCC(=O)CS: CSC=C(O)CS; 9.9; 10.0; <1
CSCC(=O)CS: CSCC(O)=CS; 6.8; 7.3; <1